**Computed effects of one substituent (gas phase, 298.15 K, machine-learned potential, ±2 kJ/mol)**

Bond dissociation enthalpy:

| substituent | molecule | product | bond dissociation enthalpy (kJ/mol) |
| --- | --- | --- | --- |
| tert-butyl | CC(C)(C)c1cc(C#N)no1 | CC(C)(C)c1[c]c(C#N)no1 + [H] | 512.8 |
| dimethylamino | CN(C)c1cc(C#N)no1 | CN(C)c1[c]c(C#N)no1 + [H] | 513.9 |
| vinyl | C=Cc1cc(C#N)no1 | C=Cc1[c]c(C#N)no1 + [H] | 514.2 |
| H | N#Cc1ccon1 | N#Cc1[c]con1 + [H] | 515.2 |
| amino | N#Cc1cc(N)on1 | N#Cc1[c]c(N)on1 + [H] | 516.0 |
| ethynyl | C#Cc1cc(C#N)no1 | C#Cc1[c]c(C#N)no1 + [H] | 516.6 |
| acetamido | CC(=O)Nc1cc(C#N)no1 | CC(=O)Nc1[c]c(C#N)no1 + [H] | 518.9 |
| cyano | N#Cc1cc(C#N)on1 | N#Cc1[c]c(C#N)on1 + [H] | 519.4 |
| trifluoromethyl | N#Cc1cc(C(F)(F)F)on1 | N#Cc1[c]c(C(F)(F)F)on1 + [H] | 519.7 |
| carbamoyl | N#Cc1cc(C(N)=O)on1 | N#Cc1[c]c(C(N)=O)on1 + [H] | 520.4 |
| methylsulfonyl | CS(=O)(=O)c1cc(C#N)no1 | CS(=O)(=O)c1[c]c(C#N)no1 + [H] | 521.5 |
| nitro | N#Cc1cc([N+](=O)[O-])on1 | N#Cc1[c]c([N+](=O)[O-])on1 + [H] | 522.4 |

| substituent | molecule | product | bond dissociation enthalpy (kJ/mol) |
| --- | --- | --- | --- |
| methylthio | CSc1ccc(Br)cc1 | CSc1[c]cc(Br)cc1 + [H] | 465.7 |
| acetyl | CC(=O)c1ccc(Br)cc1 | CC(=O)c1[c]cc(Br)cc1 + [H] | 468.4 |
| vinyl | C=Cc1ccc(Br)cc1 | C=Cc1[c]cc(Br)cc1 + [H] | 469.7 |
| aminomethyl | NCc1ccc(Br)cc1 | NCc1[c]cc(Br)cc1 + [H] | 471.0 |
| methoxy | COc1ccc(Br)cc1 | COc1[c]cc(Br)cc1 + [H] | 471.7 |
| bromo | Brc1ccc(Br)cc1 | Brc1[c]cc(Br)cc1 + [H] | 477.6 |
| trifluoromethyl | FC(F)(F)c1ccc(Br)cc1 | FC(F)(F)c1[c]cc(Br)cc1 + [H] | 478.4 |
| methylsulfonyl | CS(=O)(=O)c1ccc(Br)cc1 | CS(=O)(=O)c1[c]cc(Br)cc1 + [H] | 479.4 |
| chloro | Clc1ccc(Br)cc1 | Clc1[c]cc(Br)cc1 + [H] | 479.5 |
| cyano | N#Cc1ccc(Br)cc1 | N#Cc1[c]cc(Br)cc1 + [H] | 479.9 |
| carboxy | O=C(O)c1ccc(Br)cc1 | O=C(O)c1[c]cc(Br)cc1 + [H] | 481.5 |
| nitro | O=[N+]([O-])c1ccc(Br)cc1 | O=[N+]([O-])c1[c]cc(Br)cc1 + [H] | 484.3 |

Proton affinity:

| substituent | molecule | product | proton affinity (kJ/mol) |
| --- | --- | --- | --- |
| cyano | CC(C)COC(=O)CC#N | CC(C)COC(=[OH+])CC#N | 799.9 |
| nitrooxy | CC(C)COC(=O)CO[N+](=O)[O-] | CC(C)COC(=[OH+])CO[N+](=O)[O-] | 810.1 |
| trifluoromethyl | CC(C)COC(=O)CC(F)(F)F | CC(C)COC(=[OH+])CC(F)(F)F | 812.6 |
| H | CC(=O)OCC(C)C | CC(=[OH+])OCC(C)C | 838.8 |
| ethyl | CCCC(=O)OCC(C)C | CCCC(=[OH+])OCC(C)C | 849.4 |
| formyl | CC(C)COC(=O)CC=O | CC(C)COC(=[OH+])CC=O | 864.9 |
| phenyl | CC(C)COC(=O)Cc1ccccc1 | CC(C)COC(=[OH+])Cc1ccccc1 | 868.7 |
| carboxy | CC(C)COC(=O)CC(=O)O | CC(C)COC(=[OH+])CC(=O)O | 872.3 |
| benzyl | CC(C)COC(=O)CCc1ccccc1 | CC(C)COC(=[OH+])CCc1ccccc1 | 874.8 |
| phosphonooxy | CC(C)COC(=O)COP(=O)(O)O | CC(C)COC(=[OH+])COP(=O)(O)O | 878.5 |
| amino | CC(C)COC(=O)CN | CC(C)COC(=[OH+])CN | 885.9 |
| methoxycarbonyl | COC(=O)CC(=O)OCC(C)C | COC(=O)CC(=[OH+])OCC(C)C | 889.7 |